**Computed conformers (gas phase, atoms numbered as in the SMILES, hydrogens last, ±0.1 kcal/mol)**

O=C(N[C@@H]1CCCC[C@@H]1OC(F)(F)F)[C@@H]1CO[C@H]2CCSCC[C@H]21:

conformer,shape,energy above the lowest (kcal/mol)
1,O1-C2-N3-C4 -6°; C2-N3-C4-C5 -83°; C8-C9-O10-C11 104°; C9-O10-C11-F12 66°; O1-C2-C15-C16 85°; N3 on C4 equatorial; O10 on C9 axial,0.00
2,O1-C2-N3-C4 10°; C2-N3-C4-C5 -75°; C8-C9-O10-C11 136°; C9-O10-C11-F12 59°; O1-C2-C15-C16 55°; N3 on C4 axial; O10 on C9 equatorial,1.30
3,O1-C2-N3-C4 9°; C2-N3-C4-C5 -74°; C8-C9-O10-C11 134°; C9-O10-C11-F12 56°; O1-C2-C15-C16 60°; N3 on C4 axial; O10 on C9 equatorial,1.74
4,O1-C2-N3-C4 8°; C2-N3-C4-C5 -78°; C8-C9-O10-C11 165°; C9-O10-C11-F12 -47°; O1-C2-C15-C16 -150°; N3 on C4 axial; O10 on C9 equatorial; hydrogen bond N3-H···O17 2.18 Å,2.13

O=C(N[C@@H]1CCCC[C@@H]1OC(F)(F)F)[C@H]1CO[C@@H]2CCSCC[C@H]12:

conformer,shape,energy above the lowest (kcal/mol)
1,O1-C2-N3-C4 8°; C2-N3-C4-C5 -163°; C8-C9-O10-C11 108°; C9-O10-C11-F12 -176°; O1-C2-C15-C16 -58°; N3 on C4 equatorial; O10 on C9 axial,0.00
2,O1-C2-N3-C4 2°; C2-N3-C4-C5 -160°; C8-C9-O10-C11 99°; C9-O10-C11-F12 -179°; O1-C2-C15-C16 139°; N3 on C4 equatorial; O10 on C9 axial,0.67
3,O1-C2-N3-C4 6°; C2-N3-C4-C5 -161°; C8-C9-O10-C11 156°; C9-O10-C11-F12 -25°; O1-C2-C15-C16 -54°; N3 on C4 equatorial; O10 on C9 axial,2.25
4,O1-C2-N3-C4 13°; C2-N3-C4-C5 -106°; C8-C9-O10-C11 131°; C9-O10-C11-F12 56°; O1-C2-C15-C16 143°; N3 on C4 axial; O10 on C9 equatorial; hydrogen bond N3-H···O17 2.26 Å,3.24
5,O1-C2-N3-C4 -8°; C2-N3-C4-C5 -93°; C8-C9-O10-C11 100°; C9-O10-C11-F12 65°; O1-C2-C15-C16 -55°,4.35

CC(=O)[C@@H]1C[C@@H]([C@@H](O)n2ncnc2O)C[C@@H](F)N1:

conformer,shape,energy above the lowest (kcal/mol)
1,C1-C2-C4-C5 -82°; C5-C6-C7-O8 -173°; C6-C7-O8-H27 57°; C6-C7-N9-N10 102°; N12-C13-O14-H29 2°; C2 on C4 equatorial; C7 on C6 axial; F17 on C16 axial,0.00
2,C1-C2-C4-C5 -50°; C5-C6-C7-O8 -53°; C6-C7-O8-H27 77°; C6-C7-N9-N10 -78°; N12-C13-O14-H29 -2°,0.15
3,C1-C2-C4-C5 -49°; C5-C6-C7-O8 -176°; C6-C7-O8-H27 -173°; C6-C7-N9-N10 -43°; N12-C13-O14-H29 1°,0.40
4,C1-C2-C4-C5 -51°; C5-C6-C7-O8 62°; C6-C7-O8-H27 89°; C6-C7-N9-N10 -94°; N12-C13-O14-H29 -1°; C2 on C4 axial; C7 on C6 equatorial; F17 on C16 equatorial; hydrogen bond O8-H···N10 2.15 Å,0.82
5,C1-C2-C4-C5 -50°; C5-C6-C7-O8 62°; C6-C7-O8-H27 66°; C6-C7-N9-N10 85°; N12-C13-O14-H29 0°; C2 on C4 axial; C7 on C6 equatorial; F17 on C16 equatorial,1.93

CC(=O)[C@@H]1C[C@@H]([C@H](O)n2ncnc2O)C[C@@H](F)N1:

conformer,shape,energy above the lowest (kcal/mol)
1,C1-C2-C4-C5 -47°; C5-C6-C7-O8 -58°; C6-C7-O8-H27 -65°; C6-C7-N9-N10 52°; N12-C13-O14-H29 -2°; C2 on C4 equatorial; C7 on C6 axial; F17 on C16 axial,0.00
2,C1-C2-C4-C5 -47°; C5-C6-C7-O8 -55°; C6-C7-O8-H27 -80°; C6-C7-N9-N10 75°; N12-C13-O14-H29 -153°; C2 on C4 equatorial; C7 on C6 axial; F17 on C16 axial; hydrogen bond O8-H···N10 2.25 Å,0.07
3,C1-C2-C4-C5 163°; C5-C6-C7-O8 -60°; C6-C7-O8-H27 -61°; C6-C7-N9-N10 51°; N12-C13-O14-H29 -2°; C2 on C4 equatorial; C7 on C6 axial; F17 on C16 axial,2.47
4,C1-C2-C4-C5 62°; C5-C6-C7-O8 -61°; C6-C7-O8-H27 170°; C6-C7-N9-N10 39°; N12-C13-O14-H29 -4°; C2 on C4 equatorial; C7 on C6 axial; F17 on C16 axial,3.04